Reaction enthalpies from bond strengths (calculated, gas phase, 298.15 K, bond dissociation enthalpies in kJ/mol, from a machine-learned potential, ±2 kJ/mol):

CC(=O)NCC=C=COC(F)(F)F + Br → CC(=O)NCBr + C=C=COC(F)(F)F
Broken: C-C in CC(=O)NCC=C=COC(F)(F)F 305.4, Br-H in Br 364.7
Formed: C-Br in CC(=O)NCBr 269.9, C-H in C=C=COC(F)(F)F 370.9
ΔH = 670.1 - 640.8 = 29.3 kJ/mol